Distorted molecules, computed positions (Å) and forces (kcal/mol/Å, ±0.2). Atoms in the order of the SMILES, hydrogens last

# FC[C@H](Cl)Cc1ccc(Cl)cc1

Energy above the relaxed shape: 86.9 kcal/mol

21
positions, forces
F -1.111 2.402 1.498 0.1 -0.5 0.0
C -0.061 1.595 1.919 0.5 0.7 0.3
C -0.598 0.204 2.171 -1.2 2.9 10.4
Cl 0.788 -0.771 2.748 0.1 -0.3 -1.3
C -1.264 -0.436 0.956 -92.1 37.2 105.3
C -0.661 -0.154 -0.204 194.0 -260.7 -54.0
C -0.433 0.579 -1.191 -51.5 143.8 -57.6
C 0.368 0.568 -2.327 34.6 -29.9 -22.2
C 1.205 -0.517 -2.549 -16.0 43.2 -14.7
Cl 2.208 -0.542 -3.962 -0.9 -1.0 2.0
C 1.247 -1.583 -1.663 -22.7 -16.5 45.9
C 0.438 -1.556 -0.533 -22.2 53.7 -9.7
H 0.353 2.022 2.830 -0.4 -0.7 -0.1
H 0.695 1.582 1.135 -0.3 0.3 0.7
H -1.306 0.230 2.996 0.8 -1.0 0.1
H -2.167 0.143 0.756 -24.9 2.1 28.9
H -1.576 -1.443 1.235 7.7 -1.1 -14.8
H -1.088 1.422 -1.012 -1.4 29.6 -24.9
H 0.345 1.385 -3.031 -1.7 -0.3 2.5
H 1.900 -2.420 -1.857 0.9 -1.8 -0.1
H 0.467 -2.385 0.160 -3.4 0.2 3.3

# C=CC(C=C)S/C=C/F

Energy above the relaxed shape: 15.0 kcal/mol

18
positions, forces
C -2.637 1.561 -0.220 63.5 27.3 -33.9
C -1.303 1.607 -0.648 -127.5 -169.6 131.0
C -0.445 0.373 -0.238 4.7 31.7 -18.5
C 0.244 -0.174 -1.445 1.7 -2.8 1.8
C 0.280 -1.471 -1.751 0.3 0.3 -0.5
S 0.793 1.044 0.946 0.1 -1.7 -0.2
C 1.774 -0.380 1.222 0.5 0.2 1.2
C 1.884 -0.862 2.455 0.3 -0.1 -0.8
F 2.714 -1.877 2.732 -0.1 -0.2 0.2
H -3.263 2.398 -0.492 -5.1 -0.6 1.7
H -3.091 0.764 0.354 8.3 -1.2 -1.8
H -0.916 2.320 -1.151 59.3 110.7 -78.0
H -0.999 -0.414 0.275 -5.9 6.7 -2.2
H 0.746 0.554 -2.074 0.1 -0.6 0.2
H -0.209 -2.207 -1.126 0.1 0.0 0.0
H 0.794 -1.825 -2.633 -0.2 -0.2 -0.2
H 2.331 -0.818 0.405 0.0 -0.1 -0.2
H 1.357 -0.493 3.323 -0.1 0.1 0.4

# C=C(C#N)/C=C\c1ccc(OC)cc1

Energy above the relaxed shape: 10.5 kcal/mol

25
positions, forces
C 0.000 -0.069 4.278 8.1 -4.8 14.2
C -0.218 -0.454 3.007 -8.0 -2.8 14.5
C -1.244 0.299 2.299 128.3 -94.8 76.8
N -2.001 0.865 1.727 -115.3 85.3 -81.5
C 0.400 -1.690 2.479 -4.6 17.6 0.0
C 0.603 -1.970 1.182 7.8 -46.8 25.5
C 0.351 -1.188 0.023 5.7 59.4 -20.0
C -0.172 -1.718 -1.133 -11.3 -17.0 -21.5
C -0.410 -0.956 -2.282 3.0 -4.4 17.8
C -0.110 0.399 -2.301 17.8 -16.2 35.5
O -0.360 1.017 -3.448 -2.8 36.6 -13.7
C -0.124 2.429 -3.458 14.8 4.2 30.3
C 0.494 0.971 -1.141 -23.9 -7.0 -37.3
C 0.678 0.203 -0.034 3.8 -30.3 24.0
H -0.504 0.786 4.711 0.6 -1.2 -2.6
H 0.681 -0.627 4.942 -8.1 7.4 -12.9
H 0.713 -2.402 3.247 -2.5 6.0 -7.6
H 0.985 -2.989 1.008 -3.3 11.7 -1.8
H -0.444 -2.773 -1.152 2.2 4.1 -0.8
H -0.836 -1.399 -3.160 -2.9 -3.5 -5.1
H 0.958 2.659 -3.331 -14.5 -6.4 -2.9
H -0.448 2.785 -4.402 -6.8 4.9 -18.8
H -0.671 2.978 -2.649 5.8 -16.1 -13.8
H 0.741 2.002 -1.106 5.1 14.8 -0.7
H 1.128 0.669 0.831 0.9 -0.7 2.3

# O=[N+]([O-])[C@@H]1C=C[C@H]([N+](=O)[O-])C=C1

Energy above the relaxed shape: 84.8 kcal/mol

18
positions, forces
O 3.203 1.232 -1.288 24.9 47.9 6.6
N 2.147 0.666 -1.188 51.6 -3.1 75.2
O 1.777 -0.154 -1.897 -54.5 -109.8 -139.8
C 1.362 0.627 0.010 -51.3 280.4 -26.9
C 1.132 -0.479 0.702 121.8 -173.4 70.2
C 0.046 -1.107 0.990 -55.6 -44.8 13.8
C -1.183 -0.410 0.620 -70.4 -96.5 160.6
N -2.183 -1.317 -0.040 -54.3 8.7 53.7
O -1.915 -1.656 -1.153 -3.3 -19.1 -25.0
O -3.255 -1.546 0.622 53.5 2.0 -40.6
C -1.066 0.731 -0.069 -108.3 145.3 -78.4
C -0.049 1.446 -0.395 101.1 -88.8 19.7
H 1.765 1.502 0.569 10.2 -23.5 12.3
H 2.107 -1.098 0.995 -41.1 34.6 -11.1
H -0.052 -2.096 1.530 10.1 33.4 -16.1
H -1.785 -0.193 1.703 33.1 -9.7 -62.3
H -2.066 1.254 -0.334 30.2 -26.2 8.0
H -0.019 2.224 -1.067 2.3 42.3 -20.2